Computed bonds broken and formed (gas phase, 298.15 K, bond dissociation enthalpies in kJ/mol, machine-learned potential, ±2 kJ/mol)

O=[N+]([O-])C=CC[N+](=O)[O-] + CCl → C[N+](=O)[O-] + O=[N+]([O-])C=CCCl
Broken: N-C in O=[N+]([O-])C=CC[N+](=O)[O-] 173, C-Cl in CCl 350
Formed: N-C in C[N+](=O)[O-] 253, C-Cl in O=[N+]([O-])C=CCCl 279
ΔH = 523 - 532 = -9 kJ/mol